# Electron affinities of radicals, computed (isolated molecules, 298.15 K, from a machine-learned potential, ±1.8 kJ/mol)

| radical | anion | electron affinity (kJ/mol) |
| --- | --- | --- |
| [NH]C(O)CCN | [NH-]C(O)CCN | 141 |
| NCCC(N)[O] | NCCC(N)[O-] | 230 |